Conformers (calculated, isolated molecules, atoms numbered as in the SMILES, hydrogens last, from a machine-learned potential, ±0.4 kJ/mol)

**COC(=O)[C@@H]1CCC[C@@H](OC)CO[C@@]1(F)Br**

conformer: shape | energy above the lowest (kJ/mol)
- 1: C1-O2-C3-O4 3°; O2-C3-C5-C6 -121°; C8-C9-O10-C11 -82° | 0.00
- 2: C1-O2-C3-O4 -4°; O2-C3-C5-C6 72°; C8-C9-O10-C11 -80° | 0.64
- 3: C1-O2-C3-O4 -4°; O2-C3-C5-C6 72°; C8-C9-O10-C11 -149° | 1.63
- 4: C1-O2-C3-O4 3°; O2-C3-C5-C6 -121°; C8-C9-O10-C11 -62° | 8.02
- 5: C1-O2-C3-O4 -4°; O2-C3-C5-C6 73°; C8-C9-O10-C11 57° | 9.27

**COC(=O)[C@@H]1CCC[C@@H](OC)CO[C@]1(F)Br**

- 1: C1-O2-C3-O4 -4°; O2-C3-C5-C6 24°; C8-C9-O10-C11 -79° | 0.00
- 2: C1-O2-C3-O4 3°; O2-C3-C5-C6 -158°; C8-C9-O10-C11 -73° | 2.74
- 3: C1-O2-C3-O4 3°; O2-C3-C5-C6 -140°; C8-C9-O10-C11 -62° | 3.56
- 4: C1-O2-C3-O4 -4°; O2-C3-C5-C6 24°; C8-C9-O10-C11 -165° | 3.68
- 5: C1-O2-C3-O4 3°; O2-C3-C5-C6 -156°; C8-C9-O10-C11 63° | 4.41

**COC(=O)[C@@H]1CCC[C@H](OC)CO[C@@]1(F)Br**

- 1: C1-O2-C3-O4 3°; O2-C3-C5-C6 -120°; C8-C9-O10-C11 172° | 0.00
- 2: C1-O2-C3-O4 3°; O2-C3-C5-C6 -119°; C8-C9-O10-C11 66° | 0.54
- 3: C1-O2-C3-O4 4°; O2-C3-C5-C6 -125°; C8-C9-O10-C11 67° | 7.88
- 4: C1-O2-C3-O4 3°; O2-C3-C5-C6 -122°; C8-C9-O10-C11 84° | 8.11
- 5: C1-O2-C3-O4 -2°; O2-C3-C5-C6 57°; C8-C9-O10-C11 158° | 8.43

**COC(=O)[C@@H]1CCC[C@H](OC)CO[C@]1(F)Br**

- 1: C1-O2-C3-O4 3°; O2-C3-C5-C6 -141°; C8-C9-O10-C11 174° | 0.00
- 2: C1-O2-C3-O4 1°; O2-C3-C5-C6 -103°; C8-C9-O10-C11 82° | 1.78
- 3: C1-O2-C3-O4 -3°; O2-C3-C5-C6 43°; C8-C9-O10-C11 174° | 2.69
- 4: C1-O2-C3-O4 5°; O2-C3-C5-C6 -170°; C8-C9-O10-C11 160° | 4.14
- 5: C1-O2-C3-O4 5°; O2-C3-C5-C6 -171°; C8-C9-O10-C11 66° | 4.50

**O=C(O)[C@@H]1CS[C@@]2(CCCCn3cncn3)CC[C@@H](O)O[C@@H]2C1**

- 1: O1-C2-O3-H24 -1°; O1-C2-C4-C5 113°; S6-C7-C8-C9 70°; C7-C8-C9-C10 179°; C8-C9-C10-C11 62°; C2 on C4 equatorial; C8 on C7 axial; C17 on C7 equatorial; O21 on C22 equatorial; S6 on C7 equatorial; C8 on C7 axial; O20 on C19 axial; C23 on C22 equatorial | 0.00
- 2: O1-C2-O3-H24 0°; O1-C2-C4-C5 112°; S6-C7-C8-C9 71°; C7-C8-C9-C10 -170°; C8-C9-C10-C11 -178°; C2 on C4 equatorial; C8 on C7 axial; C17 on C7 equatorial; O21 on C22 equatorial; S6 on C7 equatorial; C8 on C7 axial; O20 on C19 axial; C23 on C22 equatorial | 6.24
- 3: O1-C2-O3-H24 13°; O1-C2-C4-C5 -8°; S6-C7-C8-C9 -40°; C7-C8-C9-C10 -169°; C8-C9-C10-C11 164°; C2 on C4 equatorial; C8 on C7 axial; C17 on C7 equatorial; O21 on C22 equatorial; S6 on C7 equatorial; C8 on C7 axial; O20 on C19 axial; C23 on C22 equatorial | 10.23
- 4: O1-C2-O3-H24 -2°; O1-C2-C4-C5 86°; S6-C7-C8-C9 58°; C7-C8-C9-C10 171°; C8-C9-C10-C11 55° | 15.90
- 5: O1-C2-O3-H24 1°; O1-C2-C4-C5 11°; S6-C7-C8-C9 70°; C7-C8-C9-C10 -173°; C8-C9-C10-C11 179°; C2 on C4 equatorial; C8 on C7 axial; C17 on C7 equatorial; O21 on C22 equatorial; S6 on C7 equatorial; C8 on C7 axial; O20 on C19 axial; C23 on C22 equatorial | 15.90

**O=C(O)[C@@H]1CS[C@@]2(CCCCn3cncn3)CC[C@H](O)O[C@@H]2C1**

- 1: O1-C2-O3-H24 1°; O1-C2-C4-C5 17°; S6-C7-C8-C9 73°; C7-C8-C9-C10 -170°; C8-C9-C10-C11 -60°; C2 on C4 equatorial; C8 on C7 axial; C17 on C7 equatorial; O21 on C22 equatorial; S6 on C7 equatorial; C8 on C7 axial; O20 on C19 equatorial; C23 on C22 equatorial | 0.00
- 2: O1-C2-O3-H24 1°; O1-C2-C4-C5 12°; S6-C7-C8-C9 71°; C7-C8-C9-C10 -175°; C8-C9-C10-C11 180°; C2 on C4 equatorial; C8 on C7 axial; C17 on C7 equatorial; O21 on C22 equatorial; S6 on C7 equatorial; C8 on C7 axial; O20 on C19 equatorial; C23 on C22 equatorial | 2.24
- 3: O1-C2-O3-H24 0°; O1-C2-C4-C5 112°; S6-C7-C8-C9 71°; C7-C8-C9-C10 -170°; C8-C9-C10-C11 -178°; C2 on C4 equatorial; C8 on C7 axial; C17 on C7 equatorial; O21 on C22 equatorial; S6 on C7 equatorial; C8 on C7 axial; O20 on C19 equatorial; C23 on C22 equatorial | 7.27
- 4: O1-C2-O3-H24 7°; O1-C2-C4-C5 8°; S6-C7-C8-C9 -166°; C7-C8-C9-C10 177°; C8-C9-C10-C11 -60°; C2 on C4 equatorial; C8 on C7 axial; C17 on C7 equatorial; O21 on C22 equatorial; S6 on C7 equatorial; C8 on C7 axial; O20 on C19 equatorial; C23 on C22 equatorial | 9.42
- 5: O1-C2-O3-H24 0°; O1-C2-C4-C5 86°; S6-C7-C8-C9 72°; C7-C8-C9-C10 -170°; C8-C9-C10-C11 70°; C2 on C4 equatorial; C8 on C7 axial; C17 on C7 equatorial; O21 on C22 equatorial; S6 on C7 equatorial; C8 on C7 axial; O20 on C19 equatorial; C23 on C22 equatorial | 13.24